## Conformers of CO[C@@H]1[C@@H](Cl)N[C@H](NC(C)=O)c2cncnc2S[C@@H]1OC(F)(F)F (calculated, gas phase, atoms numbered as in the SMILES, hydrogens last, ±0.004 eV)

conformer: shape | ΔE (eV)
- 1: C1-O2-C3-C4 -147°; N6-C7-N8-C9 159°; C7-N8-C9-C10 -170°; S18-C19-O20-C21 92°; C19-O20-C21-F22 -62° | 0.000
- 2: C1-O2-C3-C4 -150°; N6-C7-N8-C9 150°; C7-N8-C9-C10 174°; S18-C19-O20-C21 93°; C19-O20-C21-F22 62° | 0.108
- 3: C1-O2-C3-C4 -71°; N6-C7-N8-C9 152°; C7-N8-C9-C10 173°; S18-C19-O20-C21 99°; C19-O20-C21-F22 63° | 0.152
- 4: C1-O2-C3-C4 -146°; N6-C7-N8-C9 -65°; C7-N8-C9-C10 170°; S18-C19-O20-C21 106°; C19-O20-C21-F22 -180° | 0.165